**Conformers, computed (gas phase, atoms numbered as in the SMILES, hydrogens last, ±0.1 kcal/mol)**

**CC(C)(C)/C=N/CCC(=O)O**

| conformer | shape | ΔE (kcal/mol) |
| --- | --- | --- |
| 1 | C1-C2-C5-N6 -2°; C5-N6-C7-C8 -130°; N6-C7-C8-C9 -62°; C7-C8-C9-O10 -143°; C8-C9-O11-H26 -3°; hydrogen bond O11-H···N6 1.80 Å | 0.00 |
| 2 | C1-C2-C5-N6 123°; C5-N6-C7-C8 -117°; N6-C7-C8-C9 69°; C7-C8-C9-O10 22°; C8-C9-O11-H26 -178° | 0.01 |
| 3 | C1-C2-C5-N6 119°; C5-N6-C7-C8 -124°; N6-C7-C8-C9 -176°; C7-C8-C9-O10 3°; C8-C9-O11-H26 -180° | 1.05 |
| 4 | C1-C2-C5-N6 -1°; C5-N6-C7-C8 118°; N6-C7-C8-C9 -60°; C7-C8-C9-O10 132°; C8-C9-O11-H26 -179° | 1.11 |

**CC(C)(C)/C=N/CF**

| conformer | shape | ΔE (kcal/mol) |
| --- | --- | --- |
| 1 | C1-C2-C5-N6 121°; C5-N6-C7-F8 0° | 0.00 |
| 2 | C1-C2-C5-N6 0°; C5-N6-C7-F8 -179° | 3.71 |

**CC(C)(C)/C=N/COc1ccccc1**

| conformer | shape | ΔE (kcal/mol) |
| --- | --- | --- |
| 1 | C1-C2-C5-N6 -123°; C5-N6-C7-O8 4°; N6-C7-O8-C9 81°; C7-O8-C9-C10 -10° | 0.00 |
| 2 | C1-C2-C5-N6 2°; C5-N6-C7-O8 120°; N6-C7-O8-C9 76°; C7-O8-C9-C10 -10° | 2.29 |

**CC(C)(C)/C=N/C[N+](=O)[O-]**

| conformer | shape | ΔE (kcal/mol) |
| --- | --- | --- |
| 1 | C1-C2-C5-N6 0°; C5-N6-C7-N8 0°; N6-C7-N8-O9 85° | 0.00 |
| 2 | C1-C2-C5-N6 -124°; C5-N6-C7-N8 111°; N6-C7-N8-O9 -46° | 0.86 |
| 3 | C1-C2-C5-N6 0°; C5-N6-C7-N8 -180°; N6-C7-N8-O9 90° | 2.81 |

**CC(C)(C)/C=N\C[N+](=O)[O-]**

| conformer | shape | ΔE (kcal/mol) |
| --- | --- | --- |
| 1 | C1-C2-C5-N6 163°; C5-N6-C7-N8 164°; N6-C7-N8-O9 95° | 0.00 |
| 2 | C1-C2-C5-N6 47°; C5-N6-C7-N8 159°; N6-C7-N8-O9 -62° | 0.00 |
| 3 | C1-C2-C5-N6 -130°; C5-N6-C7-N8 -84°; N6-C7-N8-O9 -154° | 0.29 |

**CC(C)(C)/C=N/Cc1ccc(Cl)cc1**

| conformer | shape | ΔE (kcal/mol) |
| --- | --- | --- |
| 1 | C1-C2-C5-N6 121°; C5-N6-C7-C8 -124°; N6-C7-C8-C9 -41° | 0.00 |
| 2 | C1-C2-C5-N6 -119°; C5-N6-C7-C8 125°; N6-C7-C8-C9 -144° | 0.01 |
| 3 | C1-C2-C5-N6 125°; C5-N6-C7-C8 -117°; N6-C7-C8-C9 126° | 0.07 |
| 4 | C1-C2-C5-N6 -120°; C5-N6-C7-C8 125°; N6-C7-C8-C9 15° | 0.10 |
| 5 | C1-C2-C5-N6 119°; C5-N6-C7-C8 121°; N6-C7-C8-C9 151° | 0.30 |